Conformers, computed (gas phase, atoms numbered as in the SMILES, hydrogens last, machine-learned potential, ±0.4 kJ/mol)

C[C@@H]1CC[C@@H](NCc2ncnnc2C(=O)OCC(=O)O)CC1

conformer,shape,energy above the lowest (kJ/mol)
1,C4-C5-N6-C7 -77°; C5-N6-C7-C8 172°; N6-C7-C8-N9 -96°; N12-C13-C14-O15 137°; C13-C14-O16-C17 -176°; C1 on C2 equatorial; N6 on C5 equatorial; hydrogen bond N6-H···O15 2.22 Å,0.00
2,C4-C5-N6-C7 60°; C5-N6-C7-C8 -95°; N6-C7-C8-N9 139°; N12-C13-C14-O15 119°; C13-C14-O16-C17 172°; C1 on C2 equatorial; N6 on C5 equatorial,0.09
3,C4-C5-N6-C7 -67°; C5-N6-C7-C8 -157°; N6-C7-C8-N9 11°; N12-C13-C14-O15 -178°; C13-C14-O16-C17 175°; C1 on C2 equatorial; N6 on C5 equatorial,2.52
4,C4-C5-N6-C7 -171°; C5-N6-C7-C8 -173°; N6-C7-C8-N9 27°; N12-C13-C14-O15 151°; C13-C14-O16-C17 177°; C1 on C2 equatorial; N6 on C5 equatorial,8.87
5,C4-C5-N6-C7 -70°; C5-N6-C7-C8 -78°; N6-C7-C8-N9 -5°; N12-C13-C14-O15 -134°; C13-C14-O16-C17 174°; C1 on C2 equatorial; N6 on C5 equatorial,9.32

CC(=O)NCc1ccc(OCc2nnno2)cc1

conformer,shape,energy above the lowest (kJ/mol)
1,C1-C2-N4-C5 177°; C2-N4-C5-C6 -91°; N4-C5-C6-C7 -111°; C8-C9-O10-C11 3°; C9-O10-C11-C12 70°,0.00
2,C1-C2-N4-C5 177°; C2-N4-C5-C6 -91°; N4-C5-C6-C7 -108°; C8-C9-O10-C11 -1°; C9-O10-C11-C12 -70°,0.69
3,C1-C2-N4-C5 -176°; C2-N4-C5-C6 87°; N4-C5-C6-C7 100°; C8-C9-O10-C11 177°; C9-O10-C11-C12 -178°,3.35
4,C1-C2-N4-C5 176°; C2-N4-C5-C6 -89°; N4-C5-C6-C7 74°; C8-C9-O10-C11 -3°; C9-O10-C11-C12 -176°,3.38
5,C1-C2-N4-C5 178°; C2-N4-C5-C6 -91°; N4-C5-C6-C7 70°; C8-C9-O10-C11 -178°; C9-O10-C11-C12 178°,3.70

CCN(C)[C@]1(OC)CCNCN1

conformer,shape,energy above the lowest (kJ/mol)
1,C1-C2-N3-C4 74°; C2-N3-C5-O6 55°; N3-C5-O6-C7 61°; N3 on C5 equatorial; O6 on C5 axial,0.00
2,C1-C2-N3-C4 -47°; C2-N3-C5-O6 52°; N3-C5-O6-C7 61°; N3 on C5 equatorial; O6 on C5 axial,9.27
3,C1-C2-N3-C4 -69°; C2-N3-C5-O6 162°; N3-C5-O6-C7 -63°; N3 on C5 equatorial; O6 on C5 axial,11.30
4,C1-C2-N3-C4 71°; C2-N3-C5-O6 77°; N3-C5-O6-C7 163°; N3 on C5 axial; O6 on C5 equatorial,22.50
5,C1-C2-N3-C4 -58°; C2-N3-C5-O6 -67°; N3-C5-O6-C7 168°; N3 on C5 axial; O6 on C5 equatorial,25.27

COC(=O)[C@]12CCCCC[C@H]1NCC2

conformer,shape,energy above the lowest (kJ/mol)
1,C1-O2-C3-O4 -2°; O2-C3-C5-C6 -60°,0.00
2,C1-O2-C3-O4 0°; O2-C3-C5-C6 -46°,0.45
3,C1-O2-C3-O4 -1°; O2-C3-C5-C6 -66°,7.75
4,C1-O2-C3-O4 -1°; O2-C3-C5-C6 79°,10.33
5,C1-O2-C3-O4 1°; O2-C3-C5-C6 -102°,10.49